# Heats of reaction (computed, gas phase, 298.15 K, ±0.8 kcal/mol)

reaction	type	reaction enthalpy (kcal/mol)
C#Cc1ccccc1Cl + O[N+](=O)[O-] = C#Cc1cccc([N+](=O)[O-])c1Cl + O	nitration of the aromatic ring with nitric acid	-22.4
N#Cc1ccc(CCC(N)=O)cc1 + O = N + N#Cc1ccc(CCC(=O)O)cc1	hydrolysis of the C(=O)-N bond	1.2
C#CC(C=C)NC(=O)c1ccccc1 + ClCl = C#CC(C=C)NC(=O)c1ccccc1Cl + Cl	chlorination of the aromatic ring	-26.7
CP(C)CC(=NO)c1ccccc1 + O[N+](=O)[O-] = CP(C)CC(=NO)c1ccc([N+](=O)[O-])cc1 + O	nitration of the aromatic ring with nitric acid	-30.5